## Reaction enthalpies from bond strengths (calculated, isolated molecules, 298.15 K, bond dissociation enthalpies in kJ/mol, ±2 kJ/mol)

N=C(CCl)CCN + ClCl (chlorine) -> Cl (hydrogen chloride) + N=C(CCN)C(Cl)Cl
Broken: H-C in N=C(CCl)CCN 372, Cl-Cl in ClCl (chlorine) 242
Formed: H-Cl in Cl (hydrogen chloride) 431, C-Cl in N=C(CCN)C(Cl)Cl 292
ΔH = 614 - 723 = -109 kJ/mol

Cc1cnc(C2CC2)nc1 + Cl (hydrogen chloride) -> Cc1cnc(C2CC2Cl)nc1 + [H][H] (hydrogen)
Broken: C-H in Cc1cnc(C2CC2)nc1 456, Cl-H in Cl (hydrogen chloride) 431
Formed: C-Cl in Cc1cnc(C2CC2Cl)nc1 385, H-H in [H][H] (hydrogen) 435
ΔH = 887 - 820 = 67 kJ/mol

CCCCCCCF + OO (hydrogen peroxide) -> CCCCCO + OCCF
Broken: C-C in CCCCCCCF 376, O-O in OO (hydrogen peroxide) 210
Formed: C-O in CCCCCO 393, C-O in OCCF 400
ΔH = 586 - 793 = -207 kJ/mol

O=CC(=S)Cc1ccco1 + ClCl (chlorine) -> Cl (hydrogen chloride) + O=CC(=S)Cc1occc1Cl
Broken: H-C in O=CC(=S)Cc1ccco1 505, Cl-Cl in ClCl (chlorine) 242
Formed: H-Cl in Cl (hydrogen chloride) 431, C-Cl in O=CC(=S)Cc1occc1Cl 425
ΔH = 747 - 856 = -109 kJ/mol

COC(=O)c1ccc2cc(OC(C)=O)oc2c1 + CCl (chloromethane) -> C (methane) + CC(=O)Oc1cc2ccc(C(=O)OCCl)cc2o1
Broken: H-C in COC(=O)c1ccc2cc(OC(C)=O)oc2c1 415, C-Cl in CCl (chloromethane) 350
Formed: H-C in C (methane) 438, C-Cl in CC(=O)Oc1cc2ccc(C(=O)OCCl)cc2o1 344
ΔH = 765 - 782 = -17 kJ/mol